## Bond dissociation enthalpies (calculated, gas phase, 298.15 K, some bonds left out, from a machine-learned potential, ±0.5 kcal/mol)

### C=CCC(=O)C(=O)C(F)(F)F

| bond | radicals formed | bond dissociation enthalpy (kcal/mol) |
| --- | --- | --- |
| C-C | [CH]=C (vinyl radical) + [CH2]C(=O)C(=O)C(F)(F)F | 92.8 |
| C-C | [CH2]C=C (allyl radical) + O=[C]C(=O)C(F)(F)F | 65.7 |
| C-C | C=CC[C]=O + O=[C]C(F)(F)F | 73.1 |
| C-C | C=CCC(=O)[C]=O + F[C](F)F | 79.5 |
| C-F | C=CCC(=O)C(=O)[C](F)F + [F] (fluorine atom) | 114.1 |
| C-H | [CH]=CCC(=O)C(=O)C(F)(F)F + [H] (hydrogen atom) | 111.4 |
| C-H | C=[C]CC(=O)C(=O)C(F)(F)F + [H] (hydrogen atom) | 108.8 |
| C-H | C=C[CH]C(=O)C(=O)C(F)(F)F + [H] (hydrogen atom) | 78.9 |

### C=CCC(=O)C(=O)CC#N

| bond | radicals formed | bond dissociation enthalpy (kcal/mol) |
| --- | --- | --- |
| C-C | [CH]=C (vinyl radical) + [CH2]C(=O)C(=O)CC#N | 92.7 |
| C-C | [CH2]C=C (allyl radical) + N#CCC(=O)[C]=O | 69.6 |
| C-C | C=CC[C]=O + N#CC[C]=O | 74.6 |
| C-C | C=CCC(=O)[C]=O + [CH2]C#N | 73.3 |
| C-C | [CH2]C(=O)C(=O)CC=C + [C]#N | 109.7 |
| C-H | [CH]=CCC(=O)C(=O)CC#N + [H] (hydrogen atom) | 111.7 |
| C-H | C=[C]CC(=O)C(=O)CC#N + [H] (hydrogen atom) | 108.9 |
| C-H | C=C[CH]C(=O)C(=O)CC#N + [H] (hydrogen atom) | 80.4 |
| C-H | C=CCC(=O)C(=O)[CH]C#N + [H] (hydrogen atom) | 89.2 |

### C=CCC(=O)C(=O)CCO

| bond | radicals formed | bond dissociation enthalpy (kcal/mol) |
| --- | --- | --- |
| C-C | [CH]=C (vinyl radical) + [CH2]C(=O)C(=O)CCO | 92.8 |
| C-C | [CH2]C=C (allyl radical) + O=[C]C(=O)CCO | 68.9 |
| C-C | C=CC[C]=O + O=[C]CCO | 74.0 |
| C-C | C=CCC(=O)[C]=O + [CH2]CO | 85.6 |
| C-C | [CH2]C(=O)C(=O)CC=C + [CH2]O | 81.2 |
| C-O | [CH2]CC(=O)C(=O)CC=C + [OH] (hydroxyl radical) | 95.9 |
| C-H | [CH]=CCC(=O)C(=O)CCO + [H] (hydrogen atom) | 111.3 |
| C-H | C=[C]CC(=O)C(=O)CCO + [H] (hydrogen atom) | 109.1 |
| C-H | C=C[CH]C(=O)C(=O)CCO + [H] (hydrogen atom) | 79.1 |
| C-H | C=CCC(=O)C(=O)[CH]CO + [H] (hydrogen atom) | 91.9 |
| C-H | C=CCC(=O)C(=O)C[CH]O + [H] (hydrogen atom) | 95.2 |
| O-H | C=CCC(=O)C(=O)CC[O] + [H] (hydrogen atom) | 107.3 |

### C=CCC(=O)C=O

| bond | radicals formed | bond dissociation enthalpy (kcal/mol) |
| --- | --- | --- |
| C-C | [CH]=C (vinyl radical) + [CH2]C(=O)C=O | 92.8 |
| C-C | [CH2]C=C (allyl radical) + O=[C]C=O | 68.4 |
| C-C | C=CC[C]=O + [CH]=O (formyl radical) | 72.3 |
| C-H | [CH]=CCC(=O)C=O + [H] (hydrogen atom) | 111.3 |
| C-H | C=[C]CC(=O)C=O + [H] (hydrogen atom) | 108.8 |
| C-H | C=C[CH]C(=O)C=O + [H] (hydrogen atom) | 79.1 |
| C-H | C=CCC(=O)[C]=O + [H] (hydrogen atom) | 88.3 |

### CC#CC(=O)C(=O)OC

| bond | radicals formed | bond dissociation enthalpy (kcal/mol) |
| --- | --- | --- |
| C-C | [CH3] (methyl radical) + [C]#CC(=O)C(=O)OC | 127.8 |
| C-C | [C]#CC + COC(=O)[C]=O | 115.5 |
| C-C | CC#C[C]=O + CO[C]=O | 77.2 |
| C-O | CC#CC(=O)[C]=O + C[O] (methoxy radical) | 96.1 |
| C-H | [CH2]C#CC(=O)C(=O)OC + [H] (hydrogen atom) | 90.0 |
| C-H | [CH2]OC(=O)C(=O)C#CC + [H] (hydrogen atom) | 99.5 |

### CC#CC(=O)C(=O)c1ccncc1

| bond | radicals formed | bond dissociation enthalpy (kcal/mol) |
| --- | --- | --- |
| C-C | [CH3] (methyl radical) + [C]#CC(=O)C(=O)c1ccncc1 | 127.9 |
| C-C | [C]#CC + O=[C]C(=O)c1ccncc1 | 112.5 |
| C-C | CC#C[C]=O + O=[C]c1ccncc1 | 70.6 |
| C-C | CC#CC(=O)[C]=O + [c]1ccncc1 | 93.5 |
| C-H | [CH2]C#CC(=O)C(=O)c1ccncc1 + [H] (hydrogen atom) | 90.0 |
| C-H | CC#CC(=O)C(=O)c1[c]cncc1 + [H] (hydrogen atom) | 113.0 |
| C-H | CC#CC(=O)C(=O)c1c[c]ncc1 + [H] (hydrogen atom) | 107.8 |